Enthalpies of isomers of C4H9NO2S, calculated (gas phase, 298.15 K, machine-learned potential, ±0.008 eV):

{"isomer": "COCC/C(S)=N/O", "delta_h_relative_to_the_lowest_isomer_listed_ev": 0.000}
{"isomer": "COCC/C(S)=N\\O", "delta_h_relative_to_the_lowest_isomer_listed_ev": 0.147}